Computed proton affinities (isolated molecules, 298.15 K, ±3 kJ/mol):

c1ccc(Cc2coc(-c3ccccc3)n2)cc1

| ion formed | atom | proton affinity (kJ/mol) |
| --- | --- | --- |
| c1ccc(Cc2coc(-c3ccccc3)[nH+]2)cc1 | N | 946 |

c1ccc(Cc2nc(-c3ccccc3)co2)cc1

| ion formed | atom | proton affinity (kJ/mol) |
| --- | --- | --- |
| c1ccc(Cc2[nH+]c(-c3ccccc3)co2)cc1 | N | 945 |

c1ccc(Cc2nc(C3CC3)co2)cc1

| ion formed | atom | proton affinity (kJ/mol) |
| --- | --- | --- |
| c1ccc(Cc2[nH+]c(C3CC3)co2)cc1 | N | 946 |

c1ccc(Cc2ncco2)cc1

| ion formed | atom | proton affinity (kJ/mol) |
| --- | --- | --- |
| c1ccc(Cc2[nH+]cco2)cc1 | N | 931 |